# Deprotonation enthalpies, calculated (gas phase, 298.15 K, ±0.5 kcal/mol)

## CS(=O)(=O)C1CCNC(=O)C1

ion formed	atom	deprotonation enthalpy (kcal/mol)
CS(=O)(=O)C1CC[N-]C(=O)C1	N	350.7
CS(=O)(=O)C1[CH-]C(=O)NCC1	C	356.6
[CH2-]S(=O)(=O)C1CCNC(=O)C1	C	358.4
CS(=O)(=O)[C-]1CCNC(=O)C1	C	360.5

## CC(C)(C)N1CCC(C#N)CC1

ion formed	atom	deprotonation enthalpy (kcal/mol)
CC(C)(C)N1CC[C-](C#N)CC1	C	374.4